**Geometry (computed, gas phase, Å, at the energy minimum)**

N#Cc1ccc(CC(=O)/N=C\C=O)cc1, C11H8N2O2:

Rotational constants (GHz): 1.064, 0.409, 0.349

23
C11H8N2O2
C 1.387 0.406 -0.828
H 0.031 -2.699 -0.928
H -3.544 -0.801 0.361
H -0.008 -1.801 1.331
H -1.393 1.147 -0.860
O -2.644 1.603 0.661
C -2.705 -0.554 -0.284
N 2.414 2.959 3.138
O -1.285 -0.700 -3.004
H 0.765 -0.098 2.952
C 0.503 -0.914 0.980
C 1.595 1.179 1.441
C 0.723 -0.740 -0.386
N -2.225 -1.446 -1.050
H 2.337 2.249 -0.267
C 0.181 -1.725 -1.390
C 1.824 1.363 0.075
H 1.556 0.549 -1.887
C -2.194 0.849 -0.166
C -1.146 -1.206 -1.919
H 0.850 -1.822 -2.242
C 2.046 2.165 2.380
C 0.935 0.037 1.894

N#Cc1ccc(CC(=O)/N=C/O)cc1, C10H8N2O2:

Rotational constants (GHz): 1.248, 0.364, 0.319

22
C10H8N2O2
C -0.558 -0.303 -0.780
H 2.992 1.702 0.017
H 1.386 3.735 1.079
C -1.495 -2.765 2.522
C -1.176 -1.930 1.400
C -0.172 0.583 -1.937
H -0.926 1.355 -2.084
H 0.618 -1.960 -1.471
H 0.066 -3.407 0.459
N 1.066 2.219 -0.614
C 1.151 1.256 -1.647
C -0.034 -1.593 -0.690
H -1.796 1.165 0.174
C -1.706 -0.641 1.320
N -1.751 -3.435 3.431
H -2.355 -0.281 2.104
C 2.106 2.323 0.109
C -0.338 -2.408 0.391
O 2.168 1.000 -2.248
C -1.393 0.164 0.234
H -0.060 0.003 -2.850
O 2.203 3.219 1.082

N#Cc1ccc(CC(=O)/N=C\O)cc1, C10H8N2O2:

Rotational constants (GHz): 1.651, 0.318, 0.304

22
C10H8N2O2
N 3.149 3.321 -2.775
C 0.154 2.183 -1.357
O -2.062 -0.566 2.139
C 1.387 1.694 -1.790
H 2.631 -0.038 -2.036
N -0.184 -1.862 1.676
O -0.572 -1.477 3.950
H 0.955 -2.554 3.232
H -1.742 1.681 -0.500
H -1.335 -0.980 3.553
C -0.512 -0.059 -0.746
C -1.534 -0.993 -0.149
C 0.087 -1.979 2.935
H -2.540 -0.614 -0.309
H 0.948 -1.591 -1.090
C 2.363 2.594 -2.335
H -1.438 -1.983 -0.592
C 0.726 -0.537 -1.176
C 1.673 0.331 -1.698
C -0.786 1.305 -0.837
H -0.060 3.239 -1.432
C -1.308 -1.115 1.337

NC(=O)/C=N/C(=O)CB(O)O, C4H7BN2O4:

Rotational constants (GHz): 3.106, 0.412, 0.386

18
C4H7BN2O4
H -0.315 0.274 2.185
O 2.102 -1.205 3.039
C -1.406 0.597 -1.253
H -2.018 -1.450 -3.808
H 0.043 -1.200 1.305
C 0.395 -0.188 1.489
O 0.902 1.713 0.123
H 2.955 -1.090 3.464
H -1.859 1.479 -0.801
N -0.335 0.055 -0.842
C 0.350 0.640 0.243
O 2.686 0.856 2.064
N -1.592 -1.047 -2.995
C -2.152 0.042 -2.434
O -3.179 0.578 -2.804
H 2.341 1.513 1.443
B 1.809 -0.163 2.217
H -0.726 -1.404 -2.635

NC(=O)/C=N/C(=O)CCO, C5H8N2O3:

Rotational constants (GHz): 4.394, 0.505, 0.488

18
C5H8N2O3
O 0.502 1.771 0.199
C 2.170 -2.109 0.842
O -1.807 2.918 -1.053
C 1.336 -0.860 0.857
H -1.546 0.295 -1.487
H -0.906 3.119 -0.782
O 2.754 -2.456 1.851
H 2.752 -3.586 -0.428
H 1.331 -0.322 1.805
C -2.253 1.881 -0.206
C -0.035 0.725 -0.082
H -3.305 1.726 -0.433
C -1.490 0.589 -0.437
H -1.913 -0.235 0.143
H -2.175 2.173 0.845
N 0.697 -0.486 -0.174
H 1.695 -2.382 -1.123
N 2.191 -2.760 -0.337

NC(=O)/C=N\C(=O)CCO, C5H8N2O3:

Rotational constants (GHz): 3.035, 0.682, 0.662

18
C5H8N2O3
C 0.378 -0.699 -0.200
H -0.601 0.995 -2.126
H 0.842 -0.631 -2.793
H 1.472 1.237 0.735
H -1.692 -0.259 -0.242
O -0.156 1.204 3.448
N 0.382 -1.287 1.061
H 0.401 -1.267 3.086
O 1.402 -0.292 -0.719
C 0.371 0.809 2.427
C 0.413 -0.680 2.173
C -0.955 -0.733 -0.897
H -1.252 -1.777 -1.005
N 0.903 1.611 1.477
H 0.932 2.595 1.676
H -1.894 -0.059 -2.699
C -0.902 -0.048 -2.252
O -0.046 -0.718 -3.151